Proton affinities, calculated (gas phase, 298.15 K, machine-learned potential, ±2 kJ/mol)

COCC(=O)COC:

{"ion_formed": "COCC(=[OH+])COC", "atom": "O", "proton_affinity_kj_per_mol": 856.7}
{"ion_formed": "COCC(=O)C[OH+]C", "atom": "O", "proton_affinity_kj_per_mol": 846.3}

CN(CCl)C(=O)CS(C)(=O)=O:

{"ion_formed": "CN(CCl)C(=[OH+])CS(C)(=O)=O", "atom": "O", "proton_affinity_kj_per_mol": 870.0}